Isomers (computed, gas phase, 298.15 K, ±1 kJ/mol):

C16H25N3O3S2

| isomer | enthalpy above the lowest of these (kJ/mol) |
| --- | --- |
| O=S(=O)(N[C@@H]1COCc2[nH]ncc21)[C@@]12CCCCC[C@H]1CSCC2 | 11.5 |
| O=S(=O)(N[C@@H]1COCc2[nH]ncc21)[C@]12CCCCC[C@@H]1CSCC2 | 10.6 |
| O=S(=O)(N[C@@H]1COCc2[nH]ncc21)[C@]12CCCCC[C@H]1CSCC2 | 9.3 |
| O=S(=O)(N[C@@H]1COCc2[nH]ncc21)[C@@]12CCCCC[C@@H]1CSCC2 | 0.0 |

C8H12N2OS

| isomer | enthalpy above the lowest of these (kJ/mol) |
| --- | --- |
| N#CN1CC[C@H]2[C@H](C1)SC[C@@H]2O | 2.0 |
| N#CN1CC[C@@H]2[C@H](O)CS[C@H]2C1 | 1.6 |
| N#CN1CC[C@@H]2[C@@H](O)CS[C@@H]2C1 | 1.1 |
| N#CN1CC[C@@H]2[C@H](C1)SC[C@@H]2O | 0.0 |

C7H9N

| isomer | enthalpy above the lowest of these (kJ/mol) |
| --- | --- |
| C#C/C=C/[C@@H]1C[C@H]1N | 5.4 |
| C#C/C=C\[C@@H]1C[C@H]1N | 4.9 |
| C#C/C=C/[C@@H]1C[C@@H]1N | 2.3 |
| C#C/C=C\[C@@H]1C[C@@H]1N | 0.0 |

C10H8N6O2

| isomer | enthalpy above the lowest of these (kJ/mol) |
| --- | --- |
| C#Cn1nnnc1/C=C\n1cc(C(=O)OC)cn1 | 12.2 |
| C#Cn1nnnc1/C=C/n1cc(C(=O)OC)cn1 | 0.0 |